Heats of reaction, computed (isolated molecules, 298.15 K, machine-learned potential, ±4 kJ/mol)

reaction                                                                                                       type                                              reaction enthalpy (kJ/mol)
CPc1ccc(C#N)cc1 + chlorine (ClCl) = N#Cc1ccc(PCCl)cc1 + hydrogen chloride (Cl)                                 chlorination of a saturated carbon                -110
CPc1ccc(C#N)cc1 + water (O) = CPc1ccc(C(N)=O)cc1                                                               addition of water to the C≡N bond                 -73
O=S(=O)(NC1CC1CNc1cnno1)c1ccncc1 + methane (C) = CC1CC1NS(=O)(=O)c1ccncc1 + CNc1cnno1                          exchange of groups with methane                   29
O=S(=O)(NC1CC1CNc1cnno1)c1ccncc1 + hydrogen ([H][H]) = CC(CCNc1cnno1)NS(=O)(=O)c1ccncc1                        opening of the three-membered ring with hydrogen  -151
CC(C)c1cccc(C(C)(C)C)c1Cl + chlorine (ClCl) = CC(C)c1cccc(C(C)(C)CCl)c1Cl + hydrogen chloride (Cl)             chlorination of a saturated carbon                -121
CC(C)c1cccc(C(C)(C)C)c1Cl + nitric acid (O[N+](=O)[O-]) = CC(C)c1ccc([N+](=O)[O-])c(C(C)(C)C)c1Cl + water (O)  nitration of the aromatic ring with nitric acid   -81
COC(O)(CC(=O)O)Cc1ccc(N)cc1 = COC(=CC(=O)O)Cc1ccc(N)cc1 + water (O)                                            loss of water                                     56
COC(O)(CC(=O)O)Cc1ccc(N)cc1 + chlorine (ClCl) = Nc1ccc(CC(O)(CC(=O)O)OCCl)cc1 + hydrogen chloride (Cl)         chlorination of a saturated carbon                -122